Calculated electron affinities of radicals (gas phase, 298.15 K, machine-learned potential, ±2 kJ/mol):

radical	anion	electron affinity (kJ/mol)
N#C[CH]C=Cc1cccc(C2CC2)c1	N#C[CH-]C=Cc1cccc(C2CC2)c1	190.9